# Calculated isomers of C6H6ClNO (isolated molecules, 298.15 K, ±0.4 kcal/mol)

| isomer | relative enthalpy (kcal/mol) |
| --- | --- |
| Oc1cccnc1CCl | 0.0 |
| C=C(C)c1cc(Cl)on1 | 42.3 |